Geometry (computed, isolated molecules, Å, at the energy minimum)

18
C7H6N2O3
H 0.05 -1.15 3.71
N -0.56 0.28 -2.26
C -0.73 -1.13 1.74
H 1.28 -0.91 2.45
C 0.33 0.71 -1.38
C -1.52 -1.00 -0.64
C 1.35 1.68 -1.92
N -1.51 -0.59 -1.90
H 0.43 1.47 -3.53
O 2.21 2.14 -1.22
O 1.20 1.97 -3.21
C -0.61 -0.59 0.34
H 1.12 0.71 0.61
O -1.61 -1.92 2.00
H 0.21 0.41 2.88
C 0.36 0.31 -0.05
H -2.30 -1.70 -0.38
C 0.27 -0.67 2.76
SMILES: CC(=O)c1cnnc(C(=O)O)c1

30
C11H14FN3S
C 1.24 -1.14 -0.19
C -0.95 0.59 -2.72
N 0.56 -0.80 -3.74
H 1.42 -2.21 -0.31
H -2.88 -0.58 2.09
H 3.09 -0.51 -1.03
S 0.19 -1.00 1.28
H -1.74 1.31 -2.86
H -2.55 -0.85 -0.17
C -2.72 0.38 1.62
H 3.67 -2.09 0.82
F -1.36 2.18 -0.47
C -0.37 0.70 1.06
H -3.58 1.01 1.85
H 2.99 -0.97 2.00
H 4.43 -0.52 1.08
C -0.52 0.23 -1.45
C -1.42 1.03 2.13
C -1.17 0.80 -0.23
H 2.43 0.63 0.13
H -3.30 0.71 -0.49
H -1.12 0.67 3.11
C 2.60 -0.44 -0.06
C 3.47 -1.04 1.03
C -2.54 0.20 0.10
C 0.53 -0.67 -1.43
N 1.05 -1.16 -2.57
H 0.47 1.39 1.06
N -0.43 0.07 -3.83
H -1.52 2.11 2.18
SMILES: CC[C@H]1S[C@@H]2CCC[C@]2(F)c2cnnnc21

30
C11H14FN3S
H -1.20 3.22 -2.77
C 1.20 0.28 0.97
H 1.00 -2.41 2.28
F -0.45 -0.36 2.49
C 0.12 -0.71 1.26
C 1.00 1.41 0.18
C -0.03 1.55 -2.09
C -1.89 -1.85 0.67
H -0.93 1.99 -4.00
H -1.23 -3.24 2.22
H 1.12 -2.45 0.52
N 3.43 1.07 1.32
C -0.98 -0.71 0.21
C 0.47 -2.19 1.35
C 2.46 0.18 1.52
H 0.07 0.48 -2.30
H -2.10 1.70 -2.71
H -2.50 -2.23 -0.14
C -0.90 -2.90 1.24
N 3.17 2.13 0.57
H -0.44 2.81 -0.41
C -1.13 2.15 -2.94
N 1.99 2.30 0.00
H -0.52 -0.98 -0.74
H 0.93 2.01 -2.34
S -1.74 0.91 0.04
H -0.83 -3.77 0.59
C -0.26 1.75 -0.59
H 2.73 -0.66 2.15
H -2.56 -1.49 1.45
SMILES: CC[C@H]1S[C@@H]2CCC[C@@]2(F)c2cnnnc21

13
C4H5BrN2O
C 0.78 -0.56 0.85
N -1.08 -0.23 -0.38
C 0.48 1.70 -0.39
H 1.72 -0.50 1.37
C 0.11 0.32 0.06
H -0.23 2.42 0.02
N -0.02 -1.68 0.92
C -1.11 -1.42 0.15
Br -2.47 -2.68 -0.05
H 1.47 1.95 -0.03
O 0.52 1.79 -1.80
H 0.15 -2.53 1.42
H -0.30 1.40 -2.13
SMILES: OCc1c[nH]c(Br)n1

14
C3H6N2O3
O -1.25 -0.77 1.71
C 0.96 -0.12 1.19
H 1.65 -0.88 0.84
H -0.15 1.40 0.32
O 0.50 -1.23 -1.24
H -0.57 1.69 -2.03
C 0.08 -0.11 -1.05
H -1.84 0.51 -1.69
O 0.38 -1.55 2.92
H -0.69 0.20 -3.00
N -0.08 -0.89 2.01
N 0.39 0.58 0.11
C -0.81 0.63 -2.01
H 1.44 0.54 1.91
SMILES: CC(=O)NC[N+](=O)[O-]

36
C11H23NO
H 3.32 2.55 -0.21
O -4.80 -1.76 -2.25
H -5.63 -0.82 -0.59
H -3.96 0.75 -1.60
C 3.62 -0.44 1.47
H 3.06 1.90 2.80
C -0.21 -0.73 -0.67
H 2.98 -1.08 2.07
H -0.75 1.02 -2.02
H -2.26 -0.94 -2.31
H -1.82 -1.31 0.69
H 1.73 2.43 1.77
H 1.59 0.94 2.71
H 1.45 1.19 -0.44
C 2.27 1.56 2.13
H 4.63 2.05 0.86
C -2.25 -0.52 -1.30
C 3.84 1.68 0.20
C -1.07 0.46 -1.15
H 1.20 -1.45 0.77
H -1.26 1.15 -0.32
C -1.51 -1.49 -0.35
C 2.87 0.78 0.95
C 0.78 -0.49 0.45
C -3.64 -0.06 -0.93
N 1.86 0.36 -0.03
H 4.46 -0.13 2.09
H -1.55 -2.55 -0.56
H -4.35 -1.99 -0.31
H 0.24 -0.07 1.31
H 4.00 -1.03 0.63
H 0.30 -1.19 -1.52
H -5.14 -1.09 -2.84
H 4.30 1.14 -0.63
H -3.62 0.37 0.08
C -4.67 -1.18 -0.96
SMILES: CC(C)(C)NC[C@@H]1C[C@H](CCO)C1